Calculated positions (Å), molecules relaxed and distorted. Atoms in the order of the SMILES, hydrogens last

CP(C)[C@@H](O)C(=O)CS(C)(=O)=O

0.294 eV higher:
atom x y z
C1 2.070 1.278 -1.755
P2 0.670 1.880 -0.684
C3 -0.246 2.837 -1.941
C4 -0.430 0.347 -0.764
O5 -0.662 -0.131 -2.062
C6 0.233 -0.717 0.073
O7 0.569 -1.786 -0.412
C8 0.322 -0.524 1.576
S9 -1.100 -1.137 2.439
C10 -0.933 -2.865 2.258
O11 -0.944 -0.811 3.833
O12 -2.266 -0.675 1.761
H13 2.617 0.541 -1.212
H14 1.693 0.853 -2.662
H15 2.712 2.110 -2.046
H16 0.318 3.775 -2.204
H17 -1.204 3.193 -1.485
H18 -0.495 2.268 -2.817
H19 -1.361 0.630 -0.307
H20 -0.278 -0.973 -2.045
H21 0.354 0.579 1.817
H22 1.192 -0.987 1.946
H23 -0.026 -3.226 2.720
H24 -1.837 -3.260 2.753
H25 -0.935 -3.136 1.176

Relaxed:
atom x y z
C1 2.043 1.280 -1.776
P2 0.681 1.877 -0.707
C3 -0.265 2.865 -1.924
C4 -0.415 0.345 -0.755
O5 -0.661 -0.128 -2.051
C6 0.199 -0.730 0.091
O7 0.563 -1.778 -0.410
C8 0.328 -0.491 1.575
S9 -1.092 -1.140 2.448
C10 -0.953 -2.886 2.256
O11 -0.917 -0.818 3.830
O12 -2.258 -0.697 1.741
H13 2.643 0.540 -1.247
H14 1.661 0.844 -2.698
H15 2.688 2.123 -2.018
H16 0.323 3.744 -2.189
H17 -1.198 3.203 -1.477
H18 -0.479 2.284 -2.820
H19 -1.352 0.642 -0.269
H20 -0.267 -1.010 -2.088
H21 0.333 0.570 1.826
H22 1.217 -0.978 1.969
H23 -0.048 -3.226 2.752
H24 -1.833 -3.298 2.744
H25 -0.943 -3.136 1.199

C[S@@](=O)[C@H]1C[C@@H]1/C=C/c1ccc(C#N)cc1

11.314 eV higher:
atom x y z
C1 -2.941 -2.837 -1.520
S2 -2.311 -3.905 0.010
O3 -1.068 -4.577 -0.345
C4 -1.556 -2.422 0.944
C5 -0.590 -2.941 1.633
C6 -0.323 -2.099 0.384
C7 -0.063 -0.760 0.961
C8 0.758 0.047 -0.197
C9 1.095 1.458 -0.056
C10 0.638 2.138 0.869
C11 0.967 3.549 0.764
C12 1.816 4.196 0.092
C13 2.199 5.464 -0.138
N14 2.339 6.680 -0.119
C15 2.211 3.218 -0.986
C16 1.947 2.005 -1.069
H17 -3.294 -3.544 -2.268
H18 -2.079 -2.529 -1.800
H19 -3.783 -2.100 -1.321
H20 -2.392 -1.901 1.390
H21 -0.218 -4.094 1.761
H22 -0.406 -2.472 2.592
H23 0.263 -2.641 -0.321
H24 -0.408 -0.312 1.581
H25 1.275 -0.531 -1.138
H26 0.139 2.053 1.704
H27 0.672 4.219 1.734
H28 2.926 3.736 -1.931
H29 2.043 1.309 -1.886

Relaxed:
atom x y z
C1 -2.834 -2.903 -1.490
S2 -2.332 -3.952 -0.123
O3 -1.181 -4.754 -0.607
C4 -1.634 -2.641 0.875
C5 -0.459 -2.999 1.722
C6 -0.261 -2.135 0.500
C7 0.023 -0.703 0.639
C8 0.748 -0.004 -0.247
C9 1.071 1.422 -0.173
C10 0.593 2.265 0.839
C11 0.927 3.606 0.867
C12 1.754 4.141 -0.126
C13 2.101 5.531 -0.100
N14 2.383 6.655 -0.081
C15 2.237 3.318 -1.142
C16 1.895 1.975 -1.159
H17 -3.267 -3.550 -2.249
H18 -1.954 -2.395 -1.877
H19 -3.578 -2.188 -1.140
H20 -2.367 -1.941 1.254
H21 -0.092 -4.012 1.643
H22 -0.386 -2.534 2.694
H23 0.193 -2.646 -0.341
H24 -0.388 -0.215 1.517
H25 1.152 -0.529 -1.106
H26 -0.051 1.872 1.613
H27 0.553 4.248 1.651
H28 2.876 3.732 -1.909
H29 2.272 1.338 -1.948